## Computed reaction energies (gas phase, 298.15 K, ±0.03 eV)

reaction                                                                                         type                                             ΔH (eV)
C#CCC=CCC(F)(F)F + O = C#CCC(O)CCC(F)(F)F                                                        addition of water to the C=C bond                -0.568
C#CCC=CCC(F)(F)F + Cl = C#CCCC(Cl)CC(F)(F)F                                                      addition of hydrogen chloride to the C=C bond    -0.616
C#CCC=CCC(F)(F)F + C = C#CCC=CC + CC(F)(F)F                                                      exchange of groups with methane                  0.043
C#CCC=CCC(F)(F)F + O = C#CCCC(O)CC(F)(F)F                                                        addition of water to the C=C bond                -0.469
FC(F)(F)c1ccc(C2CCC(CCl)C2)cc1 = C=C1CCC(c2ccc(C(F)(F)F)cc2)C1 + Cl                              loss of hydrogen chloride                        0.544
FC(F)(F)c1ccc(C2CCC(CCl)C2)cc1 + O[N+](=O)[O-] = O=[N+]([O-])c1cc(C2CCC(CCl)C2)ccc1C(F)(F)F + O  nitration of the aromatic ring with nitric acid  -1.012
FC(F)(F)c1ccc(C2CCC(CCl)C2)cc1 + C = Cc1ccc(C2CCC(CCl)C2)cc1 + FC(F)F                            exchange of groups with methane                  0.225
FC(F)(F)c1ccc(C2CCC(CCl)C2)cc1 + C = CC1CCC(c2ccc(C(F)(F)F)cc2)C1 + CCl                          exchange of groups with methane                  0.197